**Computed enthalpies of isomers of C4H5NO4 (isolated molecules, 298.15 K, ±0.4 kcal/mol)**

isomer: relative enthalpy (kcal/mol)
- CC(=O)CC(=O)[N+](=O)[O-]: 82.1
- O=C(O)CC(=O)/N=C\O: 0.0
- CC(=O)/C=C(/O)[N+](=O)[O-]: 93.0
- O=C1C[C@@H]([N+](=O)[O-])CO1: 71.3